Calculated forces (eV/Å, ±0.009) and positions (Å), distorted molecules. Atoms in the order of the SMILES, hydrogens last

Brc1cccc(/C=C\c2ccco2)c1

Energy above the relaxed shape: 4.781 eV

atom  Fx (eV/Å)  Fy (eV/Å)  Fz (eV/Å)  x (Å)   y (Å)   z (Å)
Br1   -0.626     0.275      0.007      -3.244  2.455   0.113
C2    5.160      1.850      -4.285     -2.117  1.365   1.115
C3    1.892      -3.886     2.736      -2.409  0.712   2.194
C4    -6.695     3.292      1.261      -1.474  -0.255  2.883
C5    2.488      -5.082     4.953      -0.231  -0.173  2.491
C6    3.532      2.538      -3.515     0.125   0.443   1.374
C7    -2.260     1.551      -3.447     1.618   0.231   1.017
C8    4.746      -1.760     1.326      1.953   0.120   -0.329
C9    -1.291     2.688      5.570      1.345   -0.445  -1.578
C10   4.585      2.236      5.121      0.005   -0.790  -1.789
C11   -7.633     -5.316     -10.528    0.138   -1.108  -3.012
C12   1.613      2.165      2.767      1.300   -1.081  -3.652
O13   1.973      -1.308     -2.707     2.087   -0.468  -2.617
C14   -0.602     -1.817     1.167      -0.713  1.314   0.622
H15   -3.293     -0.100     1.655      -3.357  0.853   2.489
H16   1.330      0.092      -1.480     -1.955  -0.656  3.835
H17   -0.920     2.116      -2.358     0.456   -0.901  3.200
H18   -0.491     -0.289     0.315      2.434   0.551   1.660
H19   -3.402     0.298      -0.752     3.213   0.070   -0.327
H20   -1.859     -0.160     1.028      -0.675  -0.795  -1.023
H21   2.208      0.802      1.028      -0.825  -1.512  -3.602
H22   0.185      -0.128     -0.760     1.733   -1.162  -4.603
H23   -0.642     -0.057     0.896      -0.316  1.733   -0.324

CC(=O)NCC(=O)C=[N+]=[N-]

Energy above the relaxed shape: 0.440 eV

atom  Fx (eV/Å)  Fy (eV/Å)  Fz (eV/Å)  x (Å)   y (Å)   z (Å)
C1    0.091      0.441      -0.042     -0.360  1.506   -2.263
C2    1.670      8.442      1.826      -0.645  0.455   -1.223
O3    -1.876     -9.590     -2.551     -0.855  -0.615  -1.494
N4    0.084      0.664      0.781      -0.660  0.888   0.064
C5    0.063      0.090      -0.080     -0.948  -0.005  1.168
C6    -0.081     0.036      0.038      0.317   -0.636  1.738
O7    0.020      -0.019     -0.015     0.718   -0.359  2.857
C8    0.023      -0.013     0.008      0.987   -1.556  0.847
N9    -0.010     -0.004     -0.037     2.099   -2.090  1.300
N10   -0.001     0.002      0.006      3.041   -2.513  1.748
H11   0.007      0.000      0.014      -1.287  1.734   -2.787
H12   0.011      -0.009     0.008      0.342   1.099   -2.985
H13   0.005      0.049      -0.055     0.041   2.425   -1.841
H14   -0.009     -0.016     0.058      -0.380  1.829   0.266
H15   0.000      -0.027     -0.007     -1.430  0.548   1.970
H16   -0.028     -0.031     0.027      -1.614  -0.781  0.795
H17   0.031      -0.015     0.020      0.653   -1.836  -0.137

Cc1ccc(/C=C/C=C\CC(=O)O)cc1

Energy above the relaxed shape: 0.622 eV

atom  Fx (eV/Å)  Fy (eV/Å)  Fz (eV/Å)  x (Å)   y (Å)   z (Å)
C1    -2.535     0.341      -1.831     -1.826  -4.612  -1.516
C2    1.604      1.992      0.788      -1.631  -3.294  -0.909
C3    1.105      0.558      -0.712     -2.526  -2.722  0.007
C4    0.336      -0.565     -0.176     -2.286  -1.468  0.568
C5    -0.048     1.318      0.151      -1.101  -0.771  0.303
C6    0.712      -0.324     0.019      -0.906  0.561   0.938
C7    -2.563     -2.555     -0.505     0.249   1.309   0.906
C8    2.982      3.087      0.948      0.310   2.532   1.532
C9    -0.744     -1.893     -1.127     1.439   3.335   1.595
C10   -0.856     1.501      0.503      2.766   2.941   0.938
C11   0.632      2.638      1.238      2.707   3.118   -0.544
O12   -0.371     -1.865     -1.516     2.608   2.285   -1.365
O13   -0.428     -0.089     -1.919     2.812   4.445   -0.853
C14   -0.285     -0.823     -0.093     -0.186  -1.297  -0.617
C15   -0.239     -0.571     -0.182     -0.451  -2.542  -1.193
H16   0.217      -0.840     0.573      -1.981  -5.366  -0.785
H17   0.296      -0.193     0.126      -1.079  -4.858  -2.256
H18   1.350      -0.257     0.652      -2.826  -4.561  -2.089
H19   -1.110     -0.594     0.362      -3.414  -3.234  0.230
H20   -0.045     0.157      0.131      -3.017  -1.058  1.245
H21   0.181      -0.054     -0.265     -1.740  0.927   1.544
H22   1.119      -0.285     -0.621     1.056   0.930   0.355
H23   -1.185     0.343      0.482      -0.526  2.893   2.054
H24   -0.200     0.687      0.510      1.409   4.304   2.018
H25   -0.057     -0.095     -0.345     3.555   3.550   1.387
H26   0.399      -1.851     0.477      2.972   1.937   1.096
H27   0.299      -0.119     1.870      2.683   4.505   -1.853
H28   -0.199     -0.014     0.103      0.728   -0.775  -0.888
H29   -0.364     0.362      0.360      0.273   -2.989  -1.893

COCc1ccc([SiH3])s1

Energy above the relaxed shape: 2.045 eV

atom  Fx (eV/Å)  Fy (eV/Å)  Fz (eV/Å)  x (Å)   y (Å)   z (Å)
C1    0.904      -2.429     1.187      -0.901  2.172   -1.985
O2    0.939      5.451      -0.217     -1.637  0.825   -2.192
C3    -1.180     -5.174     3.311      -0.711  -0.128  -2.225
C4    2.900      2.104      -7.308     -0.119  -0.508  -0.709
C5    -4.969     -1.743     5.013      1.263   -0.483  -0.483
C6    0.738      0.550      2.292      1.429   -0.791  0.893
C7    2.917      -0.008     -1.366     0.196   -0.836  1.661
Si8   0.740      -1.224     -0.496     0.096   -1.144  3.460
S9    -3.394     -0.540     3.315      -1.043  -0.607  0.548
H10   -0.501     0.038      -1.673     -0.508  2.171   -0.905
H11   -0.888     -0.823     0.646      -0.054  2.362   -2.708
H12   -1.369     1.108      -0.094     -1.603  2.924   -2.125
H13   1.854      0.705      -0.002     -1.399  -1.016  -2.504
H14   0.584      0.356      -0.921     0.160   -0.026  -2.823
H15   3.585      0.559      -3.548     2.000   -0.386  -1.111
H16   -1.912     -0.023     -1.004     2.456   -0.845  1.428
H17   -0.179     0.256      -0.008     1.486   -1.272  3.967
H18   -0.173     -0.176     0.121      -0.548  -2.438  3.702
H19   -0.595     1.016      0.751      -0.676  -0.144  4.087

CP(C)/C=C/C=C\c1ccccc1

Energy above the relaxed shape: 1.392 eV

atom  Fx (eV/Å)  Fy (eV/Å)  Fz (eV/Å)  x (Å)   y (Å)   z (Å)
C1    0.004      -0.023     0.009      2.076   -2.146  -0.579
P2    0.006      0.002      -0.014     1.033   -3.363  0.311
C3    0.003      -0.024     0.003      0.432   -4.362  -1.112
C4    -0.013     0.019      0.021      -0.453  -2.391  0.629
C5    0.003      0.003      0.002      -0.542  -1.048  0.660
C6    0.041      0.045      -0.015     -1.747  -0.348  1.063
C7    0.132      -0.200     -0.303     -1.942  0.986   1.053
C8    -1.778     1.817      3.939      -1.019  2.014   0.552
C9    -1.384     -9.992     -5.958     -0.258  2.031   -0.510
C10   2.648      4.207      -0.457     0.575   2.851   -1.071
C11   0.559      0.844      -0.146     0.706   4.034   -0.354
C12   0.020      0.092      0.022      -0.038  4.218   0.808
C13   -0.450     0.330      0.873      -0.897  3.221   1.249
H14   -0.003     -0.002     0.003      2.931   -2.672  -1.003
H15   -0.014     0.014      -0.014     1.528   -1.649  -1.380
H16   0.007      0.010      0.008      2.456   -1.399  0.115
H17   -0.007     0.011      0.000      0.055   -3.737  -1.921
H18   0.003      0.009      -0.005     -0.362  -5.028  -0.775
H19   0.001      0.004      0.001      1.249   -4.980  -1.484
H20   0.001      0.000      0.000      -1.332  -2.971  0.905
H21   -0.005     0.016      -0.020     0.322   -0.446  0.411
H22   -0.011     0.002      0.013      -2.547  -0.968  1.451
H23   0.067      0.052      -0.047     -2.866  1.358   1.482
H24   0.401      2.868      1.868      -0.405  0.949   -1.209
H25   -0.250     -0.307     0.105      1.132   2.708   -1.987
H26   0.002      0.115      0.074      1.372   4.810   -0.703
H27   -0.001     -0.033     -0.016     0.048   5.140   1.366
H28   0.016      0.121      0.052      -1.477  3.368   2.152

CC(=O)N[C@H](N)Cc1ccc(C)cc1

Energy above the relaxed shape: 10.822 eV

atom  Fx (eV/Å)  Fy (eV/Å)  Fz (eV/Å)  x (Å)   y (Å)   z (Å)
C1    5.923      -0.943     11.122     1.084   1.844   2.740
C2    -3.868     3.714      -10.835    0.827   2.483   1.635
O3    -0.352     -2.459     3.067      1.241   3.524   1.004
N4    -1.861     -0.795     -1.222     -0.157  1.764   0.951
C5    3.033      0.709      1.191      -0.572  2.235   -0.434
N6    4.134      -4.240     -3.235     -1.372  3.611   -0.499
C7    -2.607     -5.936     -4.197     -1.354  1.197   -0.991
C8    2.912      1.498      0.580      -0.888  -0.393  -0.997
C9    -5.533     11.965     -1.989     -1.309  -1.329  -0.065
C10   5.560      -10.480    1.753      -0.831  -2.453  -0.047
C11   4.103      -4.964     -2.317     0.339   -2.718  -0.676
C12   1.180      4.786      -6.824     1.068   -4.205  -0.571
C13   6.441      -20.141    5.641      0.937   -1.828  -1.714
C14   -14.385    27.600     -3.439     0.365   -0.872  -1.723
H15   0.692      0.101      -0.579     2.135   1.557   2.767
H16   -1.222     -1.914     -1.910     1.289   2.639   3.663
H17   -1.376     0.420      -0.368     0.717   0.889   3.090
H18   1.162      2.904      0.233      -0.466  0.722   1.103
H19   -2.792     1.837      0.492      0.532   2.101   -0.948
H20   0.441      2.399      1.335      -0.561  4.086   -0.236
H21   -1.569     0.085      2.144      -2.153  3.546   0.052
H22   -0.722     0.382      1.394      -2.377  1.088   -0.700
H23   1.040      0.704      0.605      -1.625  1.301   -2.077
H24   -0.925     0.504      0.732      -2.160  -1.116  0.520
H25   0.026      -0.815     -0.133     -1.180  -3.109  0.730
H26   -1.359     0.015      -0.004     2.195   -4.087  -0.614
H27   -1.798     -3.119     5.402      0.827   -4.645  0.243
H28   0.455      0.737      1.486      0.750   -4.795  -1.505
H29   3.974      -1.929     -2.526     1.629   -1.924  -2.399
H30   -0.701     -2.629     2.400      0.671   0.081   -2.596

C=C[C@H](OC(=O)CC=O)C(=O)O

Energy above the relaxed shape: 0.231 eV

atom  Fx (eV/Å)  Fy (eV/Å)  Fz (eV/Å)  x (Å)   y (Å)   z (Å)
C1    -1.286     -0.518     1.648      2.156   -1.925  0.801
C2    1.197      0.070      -1.338     1.046   -1.640  1.525
C3    -1.081     -0.154     0.634      -0.020  -0.714  1.020
O4    0.606      0.155      -0.535     0.258   -0.284  -0.283
C5    0.665      -0.667     1.249      -0.750  0.375   -0.907
O6    -0.917     0.349      -0.181     -1.820  0.488   -0.392
C7    1.023      1.416      -0.898     -0.306  0.887   -2.212
C8    -1.462     1.429      -0.668     -1.410  1.536   -2.978
O9    0.588      -0.261     1.259      -1.645  1.397   -4.168
C10   0.222      -0.918     -0.496     -0.151  0.507   1.955
O11   -0.009     0.443      0.091      0.162   1.617   1.654
O12   0.006      -0.713     -0.619     -0.599  0.118   3.158
H13   0.240      0.348      -0.713     2.282   -1.535  -0.173
H14   0.026      0.246      -0.133     2.861   -2.650  1.196
H15   -0.068     -0.066     0.240      0.884   -2.063  2.498
H16   0.487      0.235      0.205      -1.004  -1.228  1.014
H17   -1.016     -1.191     -0.065     0.492   1.700   -2.053
H18   0.383      -0.410     -0.009     0.119   0.123   -2.839
H19   0.463      -0.688     -0.379     -2.029  2.277   -2.384
H20   -0.067     0.894      0.712      -0.592  0.886   3.709

CS(=O)(=O)CN=C=S

Energy above the relaxed shape: 0.377 eV

atom  Fx (eV/Å)  Fy (eV/Å)  Fz (eV/Å)  x (Å)   y (Å)   z (Å)
C1    -0.395     5.629      -2.747     1.591   -0.170  0.494
S2    0.005      0.128      -0.076     0.056   0.578   0.934
O3    0.013      -0.021     -0.007     -0.111  0.508   2.354
O4    -0.024     -0.010     0.028      -0.054  1.822   0.235
C5    -0.020     -0.006     0.028      -1.171  -0.539  0.238
N6    0.020      0.034      -0.083     -1.067  -0.648  -1.173
C7    -0.014     -0.052     0.079      -0.955  0.075   -2.129
S8    0.004      0.010      -0.020     -0.798  0.881   -3.461
H9    0.436      -5.878     2.864      1.656   -1.026  0.912
H10   -0.032     0.075      -0.055     2.360   0.498   0.875
H11   -0.006     0.089      -0.014     1.655   -0.240  -0.588
H12   0.001      0.002      -0.003     -1.044  -1.510  0.710
H13   0.013      0.000      0.005      -2.127  -0.110  0.543